# Computed electron affinities of radicals (gas phase, 298.15 K, ±0.6 kcal/mol)

radical	anion	electron affinity (kcal/mol)
[O]S(=O)(=O)Oc1ncccc1[N+](=O)[O-]	O=[N+]([O-])c1cccnc1OS(=O)(=O)[O-]	122.7